Relaxed molecules, computed positions (Å). Atoms in the order of the SMILES, hydrogens last

C/C=C/OCC=O

{"atoms": ["C", "C", "C", "O", "C", "C", "O", "H", "H", "H", "H", "H", "H", "H", "H"],
 "positions": [[0.705, -1.627, -1.633], [0.443, -0.6, -0.574], [-0.077, -0.934, 0.609], [-0.367, -0.113, 1.659], [-0.103, 1.254, 1.445], [-1.077, 1.862, 0.457], [-0.886, 2.921, -0.084], [1.763, -1.659, -1.895], [0.153, -1.401, -2.546], [0.411, -2.619, -1.298], [0.695, 0.425, -0.806], [-0.333, -1.956, 0.852], [0.922, 1.428, 1.113], [-0.248, 1.745, 2.406], [-1.999, 1.276, 0.295]]}

Double bonds: C2=C3, C6=O7

Angles: C1–C2–C3 122°, C2–C3–O4 128°, C3–O4–C5 115°, O4–C5–C6 112°, C5–C6–O7 123°

COC[C@@](N)(O)[SiH3]

{"atoms": ["C", "O", "C", "C", "N", "O", "Si", "H", "H", "H", "H", "H", "H", "H", "H", "H", "H", "H"],
 "positions": [[1.202, 0.263, 2.385], [0.217, 0.231, 1.374], [0.694, -0.366, 0.187], [-0.464, -0.398, -0.791], [-0.019, -1.053, -1.986], [-1.547, -1.138, -0.197], [-1.078, 1.352, -1.236], [0.755, 0.731, 3.257], [1.53, -0.747, 2.641], [2.069, 0.848, 2.066], [1.528, 0.204, -0.232], [1.028, -1.394, 0.387], [0.228, -2.015, -1.779], [-0.758, -1.077, -2.675], [-1.644, -0.81, 0.705], [0.06, 2.263, -1.468], [-1.871, 1.228, -2.477], [-1.932, 1.88, -0.159]]}

Angles: C1–O2–C3 112°, O2–C3–C4 107°, C3–C4–N5 108°, C3–C4–O6 109°, C3–C4–Si7 112°, N5–C4–O6 110°, N5–C4–Si7 109°, O6–C4–Si7 109°

CC#CC[C@@H](C#N)SC

{"atoms": ["C", "C", "C", "C", "C", "C", "N", "S", "C", "H", "H", "H", "H", "H", "H", "H", "H", "H"],
 "positions": [[-1.126, -0.994, 3.552], [-0.957, -0.376, 2.242], [-0.821, 0.124, 1.152], [-0.581, 0.708, -0.164], [0.917, 0.709, -0.513], [1.454, -0.652, -0.545], [1.848, -1.736, -0.632], [1.29, 1.569, -2.068], [0.612, 0.404, -3.263], [-2.137, -1.381, 3.667], [-0.429, -1.821, 3.674], [-0.944, -0.273, 4.346], [-1.129, 0.153, -0.925], [-0.926, 1.741, -0.198], [1.458, 1.27, 0.249], [1.074, -0.574, -3.146], [0.867, 0.803, -4.242], [-0.469, 0.327, -3.186]]}

Triple bonds: C2#C3, C6#N7

Angles: C1–C2–C3 179°, C2–C3–C4 177°, C3–C4–C5 111°, C4–C5–C6 111°, C4–C5–S8 113°, C6–C5–S8 110°, C5–C6–N7 177°, C5–S8–C9 101°

CN(C)/C=C(/O)CC(C)(C)C

{"atoms": ["C", "N", "C", "C", "C", "O", "C", "C", "C", "C", "C", "H", "H", "H", "H", "H", "H", "H", "H", "H", "H", "H", "H", "H", "H", "H", "H", "H", "H", "H"],
 "positions": [[0.957, 2.815, 1.599], [0.069, 1.716, 1.247], [-1.245, 1.924, 1.836], [0.62, 0.473, 1.66], [1.017, -0.471, 0.797], [1.569, -1.651, 1.225], [0.953, -0.366, -0.689], [-0.189, -1.141, -1.381], [-1.541, -0.664, -0.859], [-0.059, -2.647, -1.165], [-0.094, -0.842, -2.876], [1.924, 2.67, 1.12], [1.116, 2.89, 2.686], [0.529, 3.754, 1.249], [-1.913, 1.121, 1.536], [-1.655, 2.87, 1.483], [-1.207, 1.956, 2.935], [0.739, 0.306, 2.736], [1.597, -1.645, 2.186], [1.906, -0.724, -1.088], [0.849, 0.689, -0.939], [-1.65, 0.413, -0.99], [-2.349, -1.163, -1.396], [-1.65, -0.888, 0.202], [-0.838, -3.17, -1.722], [0.91, -3.009, -1.515], [-0.151, -2.909, -0.114], [-0.21, 0.225, -3.068], [-0.875, -1.374, -3.423], [0.872, -1.156, -3.275]]}

Double bond: C4=C5

Angles: C1–N2–C3 110°, C1–N2–C4 111°, C3–N2–C4 111°, N2–C4–C5 123°, C4–C5–O6 122°, C4–C5–C7 125°, O6–C5–C7 113°, C5–C7–C8 116°, C7–C8–C9 110°, C7–C8–C10 112°, C7–C8–C11 107°, C9–C8–C10 110°, C9–C8–C11 109°, C10–C8–C11 109°